Computed positions (bohr), relaxed molecules. Atoms in no particular order

atom	x (bohr)	y (bohr)	z (bohr)
S1	-1.551	-1.725	2.207
C2	-2.395	3.659	-1.531
H3	5.088	-2.906	1.367
C4	-0.450	-0.551	-0.619
C5	3.133	-2.349	1.206
C6	1.381	-2.889	3.028
C7	-2.132	0.907	-2.360
H8	3.145	-0.430	-2.517
H9	-3.606	4.671	-2.848
H10	-3.268	3.741	0.341
H11	0.964	-6.638	5.334
H12	-4.005	0.047	-2.447
O13	-0.051	4.939	-1.547
C14	2.085	-1.012	-0.874
S15	1.912	-4.371	5.944
H16	1.071	4.049	-0.430
H17	-1.325	0.858	-4.254

Bonds of each atom but hydrogen, with their lengths:
S1: C4 3.252, C6 3.260
C2: C7 2.886, H9 2.056, H10 2.067, O13 2.671
C4: S1 3.252, C7 2.826, C14 2.589
C5: H3 2.039, C6 2.585, C14 2.686
C6: S1 3.260, C5 2.585, S15 3.314
C7: C2 2.886, C4 2.826, H12 2.063, H17 2.059
O13: C2 2.671, H16 1.816
C14: C4 2.589, C5 2.686, H8 2.040
S15: C6 3.314, H11 2.532

Aromatic bonds: S1:C4, S1:C6, C4:C14, C5:C6, C5:C14

SMILES: OCCc1ccc(S)s1

Atoms in the order of the SMILES: O13, C2, C7, C4, C14, C5, C6, S15, S1

atom	x (bohr)	y (bohr)	z (bohr)
H1	-3.937	1.763	-3.989
C2	2.469	0.632	-1.844
O3	-3.060	-1.768	-2.526
H4	1.970	-0.475	-3.487
C5	0.964	-2.972	0.857
H6	1.110	-4.023	-0.902
O7	-4.786	0.382	0.694
H8	-3.289	-0.604	4.043
C9	2.765	1.057	2.670
C10	-1.819	-2.923	1.656
C11	5.165	6.941	-0.337
O12	-1.983	-1.879	4.103
H13	-1.739	-6.613	2.573
C14	-4.486	-0.202	-4.222
C15	3.473	3.035	-2.154
N16	6.007	8.944	-0.584
H17	2.475	0.289	4.539
H18	4.285	4.571	4.019
H19	-4.578	-5.502	2.232
N20	-2.813	-5.460	1.491
H21	1.962	-4.020	2.327
C22	2.098	-0.384	0.562
C23	4.122	4.456	-0.032
H24	-6.495	-0.398	-3.843
C25	-3.393	-1.242	-0.102
H26	3.765	3.810	-4.019
C27	3.769	3.460	2.386
H28	-4.031	-0.873	-6.101

Bonds of each atom but hydrogen, with their lengths:
C2: H4 2.043, C15 2.623, C22 2.638
O3: C14 2.713, C25 2.503
C5: H6 2.054, C10 2.896, H21 2.063, C22 2.841
O7: C25 2.283
C9: H17 2.041, C22 2.639, C27 2.620
C10: C5 2.896, O12 2.665, N20 2.730, C25 2.897
C11: N16 2.187, C23 2.712
O12: H8 1.826, C10 2.665
C14: H1 2.054, O3 2.713, H24 2.054, H28 2.046
C15: C2 2.623, C23 2.635, H26 2.041
N16: C11 2.187
N20: C10 2.730, H13 1.911, H19 1.915
C22: C2 2.638, C5 2.841, C9 2.639
C23: C11 2.712, C15 2.635, C27 2.639
C25: O3 2.503, O7 2.283, C10 2.897
C27: C9 2.620, H18 2.041, C23 2.639

Double bond: O7=C25
Triple bond: C11#N16
Aromatic bonds: C2:C15, C2:C22, C9:C22, C9:C27, C15:C23, C23:C27

SMILES: COC(=O)[C@](N)(O)Cc1ccc(C#N)cc1

Atoms in the order of the SMILES: C14, O3, C25, O7, C10, N20, O12, C5, C22, C9, C27, C23, C11, N16, C15, C2

atom	x (bohr)	y (bohr)	z (bohr)
C1	-0.734	-0.808	-3.063
O2	2.181	-3.056	-6.371
S3	-0.517	-2.384	-5.994
H4	2.348	7.802	3.594
C5	-0.885	-2.452	3.477
C6	0.452	4.102	3.499
H7	3.182	-0.872	-2.735
C8	1.434	-0.234	-1.876
N9	1.704	1.141	0.289
H10	3.172	5.800	0.866
H11	-2.606	-0.299	-2.425
C12	-2.078	-5.247	-5.036
H13	-1.819	2.772	0.497
H14	0.726	-3.113	2.410
H15	-0.914	4.649	4.926
H16	-0.991	-6.076	-3.500
H17	-3.297	0.543	4.407
H18	-2.120	-6.496	-6.667
O19	2.979	3.917	4.417
H20	-1.862	-3.799	4.659
H21	-3.994	-4.802	-4.428
C22	-1.658	-0.065	3.335
C23	2.343	5.950	2.728
C24	-0.403	1.974	1.779
H25	3.365	1.047	1.207

Bonds of each atom but hydrogen, with their lengths:
C1: S3 3.335, C8 2.537, H11 2.042
O2: S3 2.806
S3: C1 3.335, O2 2.806, C12 3.399
C5: H14 2.042, H20 2.041, C22 2.513
C6: H15 2.050, O19 2.695, C23 2.754, C24 2.867
C8: C1 2.537, H7 2.049, N9 2.579
N9: C8 2.579, C24 2.712, H25 1.900
C12: S3 3.399, H16 2.056, H18 2.055, H21 2.059
O19: C6 2.695, C23 2.719
C22: C5 2.513, H17 2.051, C24 2.855
C23: H4 2.044, C6 2.754, H10 2.044, O19 2.719
C24: C6 2.867, N9 2.712, H13 2.070, C22 2.855

Double bonds: C1=C8, O2=S3, C5=C22

SMILES: C=C[C@H](N/C=C/[S@](C)=O)[C@@H]1CO1

Atoms in the order of the SMILES: C5, C22, C24, N9, C8, C1, S3, C12, O2, C6, C23, O19

atom	x (bohr)	y (bohr)	z (bohr)
H1	2.331	0.183	-3.438
C2	-1.785	-1.715	-1.874
O3	-0.253	3.802	-1.121
H4	-5.164	1.717	2.507
C5	-0.423	2.012	0.901
C6	2.029	2.636	-0.243
H7	4.743	2.416	-3.144
C8	5.222	-0.812	-0.720
H9	-5.228	1.977	-0.821
H10	0.018	-2.703	-1.950
H11	0.314	-2.769	2.788
H12	-6.166	-0.873	0.654
C13	-2.116	-0.278	0.599
H14	-3.275	-3.130	-2.035
H15	-0.760	2.930	2.714
C16	-1.615	-2.043	2.830
C17	-4.836	0.699	0.744
H18	4.079	-2.227	0.247
H19	6.462	-1.787	-2.039
H20	3.185	3.916	0.882
C21	3.558	1.105	-2.080
H22	-2.906	-3.647	2.770
H23	-1.895	-1.069	4.625
H24	-1.925	-0.449	-3.491
H25	6.404	0.107	0.696

Bonds of each atom but hydrogen, with their lengths:
C2: H10 2.057, C13 2.879, H14 2.061, H24 2.058
O3: C5 2.706, C6 2.709
C5: O3 2.706, C6 2.777, C13 2.864, H15 2.060
C6: O3 2.709, C5 2.777, H20 2.059, C21 2.838
C8: H18 2.060, H19 2.056, C21 2.880, H25 2.061
C13: C2 2.879, C5 2.864, C16 2.889, C17 2.894
C16: H11 2.062, C13 2.889, H22 2.060, H23 2.061
C17: H4 2.062, H9 2.058, H12 2.061, C13 2.894
C21: H1 2.049, C6 2.838, H7 2.063, C8 2.880

SMILES: CC[C@H]1O[C@H]1C(C)(C)C

Atoms in the order of the SMILES: C8, C21, C6, O3, C5, C13, C17, C16, C2

atom	x (bohr)	y (bohr)	z (bohr)
H1	1.747	3.722	-0.851
H2	4.690	0.190	-1.167
H3	-3.589	2.982	0.233
N4	-2.430	1.926	1.329
N5	-2.550	-3.197	-0.382
O6	0.661	2.687	-1.884
C7	1.558	-0.169	1.523
H8	-3.311	-4.554	-1.487
H9	5.402	-1.721	1.655
O10	3.375	1.686	2.328
H11	-0.045	-1.876	-3.129
H12	0.868	-1.388	3.009
H13	-1.692	3.086	2.662
C14	-0.436	0.888	-0.235
C15	4.184	-0.366	0.731
C16	-1.548	-1.150	-1.926
H17	-2.944	-0.231	-3.153
H18	-3.937	-2.511	0.741

Bonds of each atom but hydrogen, with their lengths:
N4: H3 1.913, H13 1.915, C14 2.739
N5: H8 1.908, C16 2.753, H18 1.912
O6: H1 1.821, C14 2.676
C7: O10 2.719, H12 2.042, C14 2.861, C15 2.750
O10: C7 2.719, C15 2.723
C14: N4 2.739, O6 2.676, C7 2.861, C16 2.872
C15: H2 2.041, C7 2.750, H9 2.043, O10 2.723
C16: N5 2.753, H11 2.057, C14 2.872, H17 2.073

SMILES: NC[C@](N)(O)[C@H]1CO1

Atoms in the order of the SMILES: N5, C16, C14, N4, O6, C7, C15, O10

atom	x (bohr)	y (bohr)	z (bohr)
C1	-0.464	1.512	-1.463
C2	2.426	-4.331	-3.325
C3	-0.180	-2.241	1.443
C4	-1.070	5.945	-0.783
C5	-2.579	1.590	-3.018
O6	2.352	-0.013	4.532
H7	-1.164	2.895	8.693
H8	1.930	3.800	0.910
H9	-5.465	3.988	-4.566
H10	3.272	-7.430	-5.721
C11	1.938	-5.878	-5.647
C12	-3.815	3.883	-3.358
O13	0.623	-2.549	-3.036
H14	2.158	-4.688	-7.310
H15	-2.160	-2.687	1.086
C16	-0.403	1.808	7.155
H17	2.907	-0.546	-0.592
C18	-0.018	-0.659	3.749
O19	4.179	-4.591	-1.902
C20	-1.772	0.409	5.282
H21	0.860	-4.001	1.705
H22	-3.788	0.233	5.093
H23	-0.504	7.709	0.086
C24	2.074	1.486	6.604
H25	0.010	-6.582	-5.631
C26	0.905	-0.908	-0.892
N27	-3.103	6.046	-2.271
C28	0.300	3.754	-0.323
H29	-3.246	-0.090	-3.966
H30	3.793	2.142	7.462

Bonds of each atom but hydrogen, with their lengths:
C1: C5 2.626, C26 2.838, C28 2.629
C2: C11 2.832, O13 2.551, O19 2.273
C3: H15 2.061, C18 2.801, H21 2.061, C26 2.899
C4: H23 2.046, N27 2.521, C28 2.625
C5: C1 2.626, C12 2.627, H29 2.041
O6: C18 2.578, C24 2.572
C11: C2 2.832, H10 2.048, H14 2.057, H25 2.053
C12: C5 2.627, H9 2.048, N27 2.523
O13: C2 2.551, C26 2.715
C16: H7 2.031, C20 2.709, C24 2.558
C18: C3 2.801, O6 2.578, C20 2.563
O19: C2 2.273
C20: C16 2.709, C18 2.563, H22 2.032
C24: O6 2.572, C16 2.558, H30 2.030
C26: C1 2.838, C3 2.899, O13 2.715, H17 2.056
N27: C4 2.521, C12 2.523
C28: C1 2.629, C4 2.625, H8 2.044

Double bond: C2=O19
Aromatic bonds: C1:C5, C1:C28, C4:N27, C4:C28, C5:C12, O6:C18, O6:C24, C12:N27, C16:C20, C16:C24, C18:C20

SMILES: CC(=O)O[C@H](Cc1ccco1)c1ccncc1

Atoms in the order of the SMILES: C11, C2, O19, O13, C26, C3, C18, C20, C16, C24, O6, C1, C28, C4, N27, C12, C5